Calculated electron affinities of radicals (gas phase, 298.15 K, ±0.4 kcal/mol)

radical,anion,electron affinity (kcal/mol)
CSCC([O])CCl,CSCC([O-])CCl,61.9